## Computed enthalpies of homolysis (gas phase, 298.15 K, some bonds left out, machine-learned potential, ±0.5 kcal/mol)

### CP(C)C1CCC1c1cccs1

| bond | radicals formed | enthalpy of homolysis (kcal/mol) |
| --- | --- | --- |
| C-H | CP(C)C1CCC1c1cc[c]s1 + hydrogen atom ([H]) | 117.4 |
| C-H | CP(C)C1CCC1c1[c]ccs1 + hydrogen atom ([H]) | 115.4 |
| C-H | CP(C)C1CCC1c1c[c]cs1 + hydrogen atom ([H]) | 115.2 |
| C-C | CP(C)C1[CH]CC1 + [c]1cccs1 | 109.4 |
| C-H | CP(C)C1C[CH]C1c1cccs1 + hydrogen atom ([H]) | 100.7 |
| C-H | CP(C)C1[CH]CC1c1cccs1 + hydrogen atom ([H]) | 100.3 |
| C-H | [CH2]P(C)C1CCC1c1cccs1 + hydrogen atom ([H]) | 97.8 |
| C-H | CP(C)[C]1CCC1c1cccs1 + hydrogen atom ([H]) | 94.8 |
| C-H | CP(C)C1CC[C]1c1cccs1 + hydrogen atom ([H]) | 84.1 |
| C-P | C[P]C + [CH]1CCC1c1cccs1 | 74.9 |
| C-P | methyl radical ([CH3]) + C[P]C1CCC1c1cccs1 | 74.1 |

### Nc1ccc(C=COc2ccccc2)cc1

| bond | radicals formed | enthalpy of homolysis (kcal/mol) |
| --- | --- | --- |
| C-C | Nc1cc[c]cc1 + [CH]=COc1ccccc1 | 120.5 |
| C-H | Nc1ccc(C=COc2[c]cccc2)cc1 + hydrogen atom ([H]) | 113.8 |
| C-H | Nc1ccc(C=COc2cc[c]cc2)cc1 + hydrogen atom ([H]) | 113.6 |
| C-H | Nc1[c]cc(C=COc2ccccc2)cc1 + hydrogen atom ([H]) | 112.9 |
| C-H | Nc1ccc(C=COc2c[c]ccc2)cc1 + hydrogen atom ([H]) | 112.7 |
| C-H | Nc1c[c]c(C=COc2ccccc2)cc1 + hydrogen atom ([H]) | 112.5 |
| C-H | Nc1ccc(C=[C]Oc2ccccc2)cc1 + hydrogen atom ([H]) | 109.0 |
| C-H | Nc1ccc([C]=COc2ccccc2)cc1 + hydrogen atom ([H]) | 105.9 |
| C-N | amino radical ([NH2]) + [c]1ccc(C=COc2ccccc2)cc1 | 104.4 |
| N-H | [NH]c1ccc(C=COc2ccccc2)cc1 + hydrogen atom ([H]) | 88.3 |
| C-O | [CH]=Cc1ccc(N)cc1 + phenoxy radical ([O]c1ccccc1) | 79.6 |
| C-O | Nc1ccc(C=C[O])cc1 + phenyl radical ([c]1ccccc1) | 68.7 |

### CSc1cccc(C)n1

| bond | radicals formed | enthalpy of homolysis (kcal/mol) |
| --- | --- | --- |
| C-H | CSc1[c]ccc(C)n1 + hydrogen atom ([H]) | 113.9 |
| C-H | CSc1cc[c]c(C)n1 + hydrogen atom ([H]) | 113.6 |
| C-H | CSc1c[c]cc(C)n1 + hydrogen atom ([H]) | 111.9 |
| C-C | CSc1ccc[c]n1 + methyl radical ([CH3]) | 100.4 |
| C-H | [CH2]Sc1cccc(C)n1 + hydrogen atom ([H]) | 94.5 |
| C-H | [CH2]c1cccc(SC)n1 + hydrogen atom ([H]) | 90.5 |
| C-S | methyl radical ([CH3]) + Cc1cccc([S])n1 | 73.7 |

### CC(C)C(O)C=CC(=O)S(C)(=O)=O

| bond | radicals formed | enthalpy of homolysis (kcal/mol) |
| --- | --- | --- |
| C-H | CC(C)C(O)[C]=CC(=O)S(C)(=O)=O + hydrogen atom ([H]) | 108.9 |
| O-H | CC(C)C([O])C=CC(=O)S(C)(=O)=O + hydrogen atom ([H]) | 106.5 |
| C-H | CC(C)C(O)C=[C]C(=O)S(C)(=O)=O + hydrogen atom ([H]) | 105.8 |
| C-H | [CH2]S(=O)(=O)C(=O)C=CC(O)C(C)C + hydrogen atom ([H]) | 105.5 |
| C-H | [CH2]C(C)C(O)C=CC(=O)S(C)(=O)=O + hydrogen atom ([H]) | 101.9 |
| C-C | CC(C)[CH]O + [CH]=CC(=O)S(C)(=O)=O | 99.9 |
| C-H | C[C](C)C(O)C=CC(=O)S(C)(=O)=O + hydrogen atom ([H]) | 96.2 |
| C-C | methyl radical ([CH3]) + C[CH]C(O)C=CC(=O)S(C)(=O)=O | 89.7 |
| C-O | CC(C)[CH]C=CC(=O)S(C)(=O)=O + hydroxyl radical ([OH]) | 77.4 |
| C-H | CC(C)[C](O)C=CC(=O)S(C)(=O)=O + hydrogen atom ([H]) | 66.4 |
| C-S | CC(C)C(O)C=C[C]=O + C[S](=O)=O | 59.5 |
| C-C | isopropyl radical (C[CH]C) + CS(=O)(=O)C(=O)C=C[CH]O | 58.7 |

### CC(=O)C=C(O)CC(C)=O

| bond | radicals formed | enthalpy of homolysis (kcal/mol) |
| --- | --- | --- |
| C-O | CC(=O)C=[C]CC(C)=O + hydroxyl radical ([OH]) | 119.4 |
| C-H | CC(=O)[C]=C(O)CC(C)=O + hydrogen atom ([H]) | 116.7 |
| C-C | acetyl radical (C[C]=O) + [CH]=C(O)CC(C)=O | 109.0 |
| C-H | [CH2]C(=O)C=C(O)CC(C)=O + hydrogen atom ([H]) | 96.0 |
| C-H | [CH2]C(=O)CC(O)=CC(C)=O + hydrogen atom ([H]) | 95.9 |
| O-H | CC(=O)C=C([O])CC(C)=O + hydrogen atom ([H]) | 95.4 |
| C-C | methyl radical ([CH3]) + CC(=O)CC(O)=C[C]=O | 89.7 |
| C-C | CC(=O)C=C(O)C[C]=O + methyl radical ([CH3]) | 85.5 |
| C-H | CC(=O)[CH]C(O)=CC(C)=O + hydrogen atom ([H]) | 85.2 |
| C-C | [CH2]C(O)=CC(C)=O + acetyl radical (C[C]=O) | 71.0 |

### ClC1CN(Cl)CCO1

| bond | radicals formed | enthalpy of homolysis (kcal/mol) |
| --- | --- | --- |
| C-H | ClC1CN(Cl)C[CH]O1 + hydrogen atom ([H]) | 99.1 |
| C-H | Cl[C]1CN(Cl)CCO1 + hydrogen atom ([H]) | 96.7 |
| C-H | ClC1[CH]N(Cl)CCO1 + hydrogen atom ([H]) | 93.2 |
| C-Cl | chlorine atom ([Cl]) + ClN1C[CH]OCC1 | 83.4 |
| Cl-N | ClC1C[N]CCO1 + chlorine atom ([Cl]) | 58.0 |

### FC(F)(F)C1CCCC(Cc2ccccc2)C1

| bond | radicals formed | enthalpy of homolysis (kcal/mol) |
| --- | --- | --- |
| C-F | fluorine atom ([F]) + F[C](F)C1CCCC(Cc2ccccc2)C1 | 127.9 |
| C-H | FC(F)(F)C1CCCC(Cc2cc[c]cc2)C1 + hydrogen atom ([H]) | 113.0 |
| C-H | FC(F)(F)C1CCCC(Cc2c[c]ccc2)C1 + hydrogen atom ([H]) | 112.5 |
| C-H | FC(F)(F)C1CCCC(Cc2[c]cccc2)C1 + hydrogen atom ([H]) | 112.3 |
| C-C | [CH2]C1CCCC(C(F)(F)F)C1 + phenyl radical ([c]1ccccc1) | 103.8 |
| C-C | F[C](F)F + [CH]1CCCC(Cc2ccccc2)C1 | 101.2 |
| C-H | FC(F)(F)C1[CH]C(Cc2ccccc2)CCC1 + hydrogen atom ([H]) | 100.3 |
| C-H | FC(F)(F)C1[CH]CCC(Cc2ccccc2)C1 + hydrogen atom ([H]) | 100.0 |
| C-H | FC(F)(F)[C]1CCCC(Cc2ccccc2)C1 + hydrogen atom ([H]) | 99.6 |
| C-H | FC(F)(F)C1CC[CH]C(Cc2ccccc2)C1 + hydrogen atom ([H]) | 99.6 |
| C-H | FC(F)(F)C1C[CH]CC(Cc2ccccc2)C1 + hydrogen atom ([H]) | 99.2 |
| C-H | FC(F)(F)C1CCC[C](Cc2ccccc2)C1 + hydrogen atom ([H]) | 97.6 |
| C-H | FC(F)(F)C1CCCC([CH]c2ccccc2)C1 + hydrogen atom ([H]) | 88.7 |
| C-C | FC(F)(F)C1C[CH]CCC1 + benzyl radical ([CH2]c1ccccc1) | 77.7 |

### C#Cc1ccc(C=O)cn1

| bond | radicals formed | enthalpy of homolysis (kcal/mol) |
| --- | --- | --- |
| C-H | [C]#Cc1ccc(C=O)cn1 + hydrogen atom ([H]) | 133.8 |
| C-C | [C]#C + O=Cc1cc[c]nc1 | 133.2 |
| C-H | C#Cc1[c]cc(C=O)cn1 + hydrogen atom ([H]) | 114.2 |
| C-H | C#Cc1c[c]c(C=O)cn1 + hydrogen atom ([H]) | 113.6 |
| C-H | C#Cc1ccc(C=O)[c]n1 + hydrogen atom ([H]) | 107.4 |
| C-C | C#Cc1cc[c]cn1 + formyl radical ([CH]=O) | 98.9 |
| C-H | C#Cc1ccc([C]=O)cn1 + hydrogen atom ([H]) | 91.3 |